Reaction thermochemistry, computed (gas phase, 298.15 K, machine-learned potential, ±1 kcal/mol)

reaction: type | ΔH (kcal/mol)
C#CC(OC)C(C)c1cc(C(C)CS(C)(=O)=O)c(CCO)nn1 + chlorine, ClCl -> C#CC(OC)C(C)c1nnc(CCO)c(C(C)CS(C)(=O)=O)c1Cl + hydrogen chloride, Cl: chlorination of the aromatic ring | -24.2
CC(=O)OC1CCCC(C(N)=O)N1 + chlorine, ClCl -> CC(=O)OC1CC(Cl)CC(C(N)=O)N1 + hydrogen chloride, Cl: chlorination of a saturated carbon | -28.5
CC(C)CCC(C)C1CC1 + methane, C -> ethane, CC + CC(C)CCCC1CC1: exchange of groups with methane | 4.2
Oc1cncnc1CC(C=Cc1ncsn1)Cc1cnns1 + chlorine, ClCl -> Oc1cncnc1CC(Cl)(C=Cc1ncsn1)Cc1cnns1 + hydrogen chloride, Cl: chlorination of a saturated carbon | -26.7